**Conformers of CO[C@H]1CCCN[C@@H]2C[C@@]21S(C)(=O)=O, computed (gas phase, atoms numbered as in the SMILES, hydrogens last, ±0.1 kcal/mol)**

| conformer | shape | energy above the lowest (kcal/mol) |
| --- | --- | --- |
| 1 | C1-O2-C3-C4 80°; C9-C10-S11-C12 -79° | 0.00 |
| 2 | C1-O2-C3-C4 66°; C9-C10-S11-C12 -76° | 1.02 |
| 3 | C1-O2-C3-C4 72°; C9-C10-S11-C12 134° | 1.34 |
| 4 | C1-O2-C3-C4 160°; C9-C10-S11-C12 172° | 1.76 |
| 5 | C1-O2-C3-C4 76°; C9-C10-S11-C12 -79° | 1.88 |